# Calculated isomers (isolated molecules, 298.15 K)

## C6H4F3N3O5S (±0.03 eV)

| isomer | relative enthalpy (eV) |
| --- | --- |
| NS(=O)(=O)c1ncc(OC(F)(F)F)cc1[N+](=O)[O-] | 0.011 |
| CS(=O)(=O)c1cnc(OC(F)(F)F)nc1[N+](=O)[O-] | 0.000 |

## C12H14O (±0.01 eV)

| isomer | relative enthalpy (eV) |
| --- | --- |
| c1ccc(O[C@@H]2[C@@H]3CCC[C@@H]32)cc1 | 0.000 |
| c1ccc(O[C@H]2[C@@H]3CCC[C@@H]32)cc1 | 0.087 |

## C5H11Br (±0.013 eV)

| isomer | relative enthalpy (eV) |
| --- | --- |
| CC(C)CCBr | 0.103 |
| CC(C)[C@@H](C)Br | 0.000 |

## C17H26N2OS2Si (±0.014 eV)

| isomer | relative enthalpy (eV) |
| --- | --- |
| C[Si](C)(C)N1CS[C@@H]2NC[C@H](C(=O)CCSc3ccccc3)[C@H]21 | 0.660 |
| C[Si](C)(C)N1CS[C@@H]2NC[C@@H](C(=O)CCSc3ccccc3)[C@@H]21 | 0.036 |
| C[Si](C)(C)N1CS[C@@H]2NC[C@@H](C(=O)CCSc3ccccc3)[C@H]21 | 0.742 |
| C[Si](C)(C)N1CS[C@@H]2NC[C@H](C(=O)CCSc3ccccc3)[C@@H]21 | 0.000 |